Conformers, calculated (isolated molecules, atoms numbered as in the SMILES, hydrogens last, ±0.1 kcal/mol)

**CNc1nncc(C(=O)OC)c1F**

conformer	shape	ΔE (kcal/mol)
1	C1-N2-C3-N4 -11°; C6-C7-C8-O9 5°; C7-C8-O10-C11 180°	0.00
2	C1-N2-C3-N4 -10°; C6-C7-C8-O9 164°; C7-C8-O10-C11 180°	0.41
3	C1-N2-C3-N4 139°; C6-C7-C8-O9 14°; C7-C8-O10-C11 180°	3.37
4	C1-N2-C3-N4 -145°; C6-C7-C8-O9 173°; C7-C8-O10-C11 180°	3.71

**CNc1nncc(C(F)(F)CS[C@H]2C[C@]3(C=O)CCCCC[C@H]23)n1**

conformer	shape	ΔE (kcal/mol)
1	C1-N2-C3-N4 -173°; C6-C7-C8-F9 5°; C7-C8-C11-S12 -54°; C8-C11-S12-C13 -71°; C11-S12-C13-C14 98°	0.00
2	C1-N2-C3-N4 178°; C6-C7-C8-F9 118°; C7-C8-C11-S12 -179°; C8-C11-S12-C13 -78°; C11-S12-C13-C14 -159°	0.88
3	C1-N2-C3-N4 171°; C6-C7-C8-F9 -126°; C7-C8-C11-S12 -63°; C8-C11-S12-C13 82°; C11-S12-C13-C14 60°	1.09
4	C1-N2-C3-N4 -174°; C6-C7-C8-F9 -149°; C7-C8-C11-S12 51°; C8-C11-S12-C13 65°; C11-S12-C13-C14 60°	1.31